Reaction energies (computed, isolated molecules, 298.15 K, machine-learned potential, ±3 kJ/mol):

| reaction | type | reaction enthalpy (kJ/mol) |
| --- | --- | --- |
| CC(C)c1cccc(O)n1 + ClCl ⇌ CC(C)c1nc(O)ccc1Cl + Cl | chlorination of the aromatic ring | -115.3 |
| CC(C)c1cccc(O)n1 + ClCl ⇌ CC(CCl)c1cccc(O)n1 + Cl | chlorination of a saturated carbon | -121.4 |
| CC(C)c1cccc(O)n1 + O[N+](=O)[O-] ⇌ CC(C)c1cc([N+](=O)[O-])cc(O)n1 + O | nitration of the aromatic ring with nitric acid | -118.2 |
| CC(C)c1cccc(O)n1 + ClCl ⇌ CC(C)c1cc(Cl)cc(O)n1 + Cl | chlorination of the aromatic ring | -123.0 |
| CC(C)c1cccc(S(C)(=O)=O)n1 + C ⇌ CC + CCc1cccc(S(C)(=O)=O)n1 | exchange of groups with methane | 18.3 |
| CC(C)c1cccc(S(C)(=O)=O)n1 + ClCl ⇌ CC(C)c1cccc(S(=O)(=O)CCl)n1 + Cl | chlorination of a saturated carbon | -98.3 |
| CC(C)c1cccc(S(C)(=O)=O)n1 + ClCl ⇌ CC(C)(Cl)c1cccc(S(C)(=O)=O)n1 + Cl | chlorination of a saturated carbon | -129.0 |
| CC(C)c1cccc(S(C)(=O)=O)n1 + ClCl ⇌ CC(C)c1ccc(Cl)c(S(C)(=O)=O)n1 + Cl | chlorination of the aromatic ring | -100.2 |
| CCc1cccc(-c2ccccc2)n1 + ClCl ⇌ CCc1cccc(-c2ccc(Cl)cc2)n1 + Cl | chlorination of the aromatic ring | -124.0 |
| CCc1cccc(-c2ccccc2)n1 + ClCl ⇌ CCc1nc(-c2ccccc2)ccc1Cl + Cl | chlorination of the aromatic ring | -120.6 |
| CCc1cccc(-c2ccccc2)n1 + O[N+](=O)[O-] ⇌ CCc1cccc(-c2ccc([N+](=O)[O-])cc2)n1 + O | nitration of the aromatic ring with nitric acid | -129.3 |
| CCc1cccc(C(=O)O)n1 + CO ⇌ CCc1cccc(C(=O)OC)n1 + O | esterification with methanol | -5.8 |
| CCc1cccc(C(=O)O)n1 + ClCl ⇌ CCc1ccc(Cl)c(C(=O)O)n1 + Cl | chlorination of the aromatic ring | -96.5 |
| CCc1cccc(C(=O)O)n1 + ClCl ⇌ CCc1cc(Cl)cc(C(=O)O)n1 + Cl | chlorination of the aromatic ring | -119.6 |
| CCc1cccc(C(C)(C)C)n1 + ClCl ⇌ CC(C)(C)c1cccc(CCCl)n1 + Cl | chlorination of a saturated carbon | -122.4 |
| CCc1cccc(C(C)(C)C)n1 + O[N+](=O)[O-] ⇌ CCc1nc(C(C)(C)C)ccc1[N+](=O)[O-] + O | nitration of the aromatic ring with nitric acid | -114.7 |
| CCc1cccc(C(C)(C)C)n1 + ClCl ⇌ CCc1nc(C(C)(C)C)ccc1Cl + Cl | chlorination of the aromatic ring | -121.2 |
| CCc1cccc(C(C)(C)C)n1 + ClCl ⇌ CCc1ccc(Cl)c(C(C)(C)C)n1 + Cl | chlorination of the aromatic ring | -104.5 |
| CCc1cccc(C(C)C)n1 + O[N+](=O)[O-] ⇌ CCc1ccc([N+](=O)[O-])c(C(C)C)n1 + O | nitration of the aromatic ring with nitric acid | -111.4 |
| CCc1cccc(C(C)C)n1 + O[N+](=O)[O-] ⇌ CCc1cc([N+](=O)[O-])cc(C(C)C)n1 + O | nitration of the aromatic ring with nitric acid | -122.3 |
| CCc1cccc(C(C)C)n1 + ClCl ⇌ CCc1cc(Cl)cc(C(C)C)n1 + Cl | chlorination of the aromatic ring | -125.0 |
| CCc1cccc(C(F)(F)F)n1 + ClCl ⇌ FC(F)(F)c1cccc(CCCl)n1 + Cl | chlorination of a saturated carbon | -121.0 |
| CCc1cccc(C(F)(F)F)n1 + ClCl ⇌ CCc1nc(C(F)(F)F)ccc1Cl + Cl | chlorination of the aromatic ring | -118.0 |
| CCc1cccc(C(F)(F)F)n1 + O[N+](=O)[O-] ⇌ CCc1ccc([N+](=O)[O-])c(C(F)(F)F)n1 + O | nitration of the aromatic ring with nitric acid | -84.2 |
| CCc1cccc(C(F)(F)F)n1 + ClCl ⇌ CC(Cl)c1cccc(C(F)(F)F)n1 + Cl | chlorination of a saturated carbon | -123.1 |
| CCc1cccc(C(N)=O)n1 + ClCl ⇌ CCc1nc(C(N)=O)ccc1Cl + Cl | chlorination of the aromatic ring | -119.6 |
| CCc1cccc(C(N)=O)n1 + O[N+](=O)[O-] ⇌ CCc1ccc([N+](=O)[O-])c(C(N)=O)n1 + O | nitration of the aromatic ring with nitric acid | -84.8 |
| CCc1cccc(C(N)=O)n1 + ClCl ⇌ NC(=O)c1cccc(CCCl)n1 + Cl | chlorination of a saturated carbon | -119.9 |
| CCc1cccc(C(N)=O)n1 + ClCl ⇌ CC(Cl)c1cccc(C(N)=O)n1 + Cl | chlorination of a saturated carbon | -123.1 |
| CCc1cccc(CC)n1 + O[N+](=O)[O-] ⇌ CCc1cc([N+](=O)[O-])cc(CC)n1 + O | nitration of the aromatic ring with nitric acid | -122.1 |
| CCc1cccc(CC)n1 + ClCl ⇌ CCc1cccc(CCCl)n1 + Cl | chlorination of a saturated carbon | -122.4 |
| CCc1cccc(CC)n1 + ClCl ⇌ CCc1cc(Cl)cc(CC)n1 + Cl | chlorination of the aromatic ring | -124.8 |
| CCc1cccc(CC)n1 + O[N+](=O)[O-] ⇌ CCc1ccc([N+](=O)[O-])c(CC)n1 + O | nitration of the aromatic ring with nitric acid | -114.1 |
| CCc1cccc(CO)n1 + ClCl ⇌ OCc1cccc(CCCl)n1 + Cl | chlorination of a saturated carbon | -120.6 |
| CCc1cccc(CO)n1 + O[N+](=O)[O-] ⇌ CCc1ccc([N+](=O)[O-])c(CO)n1 + O | nitration of the aromatic ring with nitric acid | -113.1 |
| CCc1cccc(CO)n1 + ClCl ⇌ CC(Cl)c1cccc(CO)n1 + Cl | chlorination of a saturated carbon | -123.4 |
| CCc1cccc(F)n1 + O[N+](=O)[O-] ⇌ CCc1nc(F)ccc1[N+](=O)[O-] + O | nitration of the aromatic ring with nitric acid | -107.8 |
| CCc1cccc(F)n1 + ClCl ⇌ CCc1ccc(Cl)c(F)n1 + Cl | chlorination of the aromatic ring | -108.8 |
| CCc1cccc(F)n1 + O[N+](=O)[O-] ⇌ CCc1ccc([N+](=O)[O-])c(F)n1 + O | nitration of the aromatic ring with nitric acid | -93.9 |
| CCc1cccc(F)n1 + ClCl ⇌ Fc1cccc(CCCl)n1 + Cl | chlorination of a saturated carbon | -121.0 |